## Heats of reaction (calculated, gas phase, 298.15 K, ±0.7 kcal/mol)

reaction: type | ΔH (kcal/mol) | ΔG (kcal/mol)
OCc1nccc(O)n1 + ClCl (chlorine) = Oc1ccnc(C(O)Cl)n1 + Cl (hydrogen chloride): chlorination of a saturated carbon | -32.0 | -31.1
OCc1nccc(O)n1 = O=Cc1nccc(O)n1 + [H][H] (hydrogen): loss of hydrogen from the alcohol | 22.4 | 13.7
Oc1ccnc(Cl)n1 + O[N+](=O)[O-] (nitric acid) = O=[N+]([O-])c1cnc(Cl)nc1O + O (water): nitration of the aromatic ring with nitric acid | -24.7 | -23.0
Oc1ccnc(Cl)n1 + O[N+](=O)[O-] (nitric acid) = O=[N+]([O-])c1cc(O)nc(Cl)n1 + O (water): nitration of the aromatic ring with nitric acid | -24.7 | -23.4
Oc1ccnc(F)n1 + ClCl (chlorine) = Oc1nc(F)ncc1Cl + Cl (hydrogen chloride): chlorination of the aromatic ring | -24.8 | -24.3
Oc1ccnc(F)n1 + O[N+](=O)[O-] (nitric acid) = O=[N+]([O-])c1cnc(F)nc1O + O (water): nitration of the aromatic ring with nitric acid | -25.0 | -23.3
Oc1nccc(Br)n1 + O[N+](=O)[O-] (nitric acid) = O=[N+]([O-])c1cnc(O)nc1Br + O (water): nitration of the aromatic ring with nitric acid | -20.2 | -18.9
Oc1nccc(Br)n1 + O[N+](=O)[O-] (nitric acid) = O=[N+]([O-])c1cc(Br)nc(O)n1 + O (water): nitration of the aromatic ring with nitric acid | -24.9 | -23.6
Oc1nccc(Cl)n1 + O[N+](=O)[O-] (nitric acid) = O=[N+]([O-])c1cc(Cl)nc(O)n1 + O (water): nitration of the aromatic ring with nitric acid | -24.9 | -23.6
Oc1nccc(Cl)n1 + ClCl (chlorine) = Oc1ncc(Cl)c(Cl)n1 + Cl (hydrogen chloride): chlorination of the aromatic ring | -25.0 | -24.5
Oc1nccc(F)n1 + O[N+](=O)[O-] (nitric acid) = O=[N+]([O-])c1cc(F)nc(O)n1 + O (water): nitration of the aromatic ring with nitric acid | -24.7 | -23.4
Oc1nccc(F)n1 + ClCl (chlorine) = Oc1ncc(Cl)c(F)n1 + Cl (hydrogen chloride): chlorination of the aromatic ring | -23.9 | -23.5
Oc1nccc(S)n1 + O[N+](=O)[O-] (nitric acid) = O=[N+]([O-])c1cnc(O)nc1S + O (water): nitration of the aromatic ring with nitric acid | -25.7 | -24.0
Oc1nccc(S)n1 + ClCl (chlorine) = Oc1nc(S)cc(Cl)n1 + Cl (hydrogen chloride): chlorination of the aromatic ring | -30.2 | -29.7
Sc1ccnc(Br)n1 + ClCl (chlorine) = Sc1nc(Br)ncc1Cl + Cl (hydrogen chloride): chlorination of the aromatic ring | -27.0 | -26.4
Sc1ccnc(Br)n1 + ClCl (chlorine) = Sc1cc(Cl)nc(Br)n1 + Cl (hydrogen chloride): chlorination of the aromatic ring | -29.7 | -29.2